Conformers (calculated, gas phase, atoms numbered as in the SMILES, hydrogens last, ±0.1 kcal/mol):

CN[C@H]1CC[C@]1(Br)C(=O)OC

{"conformer": "1", "shape": "C1-N2-C3-C4 -177°; C5-C6-C8-O9 -25°; C6-C8-O10-C11 176°", "relative_energy_kcal_per_mol": 0.00}
{"conformer": "2", "shape": "C1-N2-C3-C4 -178°; C5-C6-C8-O9 -129°; C6-C8-O10-C11 179°", "relative_energy_kcal_per_mol": 0.12}
{"conformer": "3", "shape": "C1-N2-C3-C4 66°; C5-C6-C8-O9 10°; C6-C8-O10-C11 179°", "relative_energy_kcal_per_mol": 2.82}
{"conformer": "4", "shape": "C1-N2-C3-C4 85°; C5-C6-C8-O9 -130°; C6-C8-O10-C11 176°", "relative_energy_kcal_per_mol": 2.86}
{"conformer": "5", "shape": "C1-N2-C3-C4 174°; C5-C6-C8-O9 -134°; C6-C8-O10-C11 177°", "relative_energy_kcal_per_mol": 3.08}

CN[C@H]1CC[C@@]1(Br)C(=O)OC

{"conformer": "1", "shape": "C1-N2-C3-C4 -179°; C5-C6-C8-O9 15°; C6-C8-O10-C11 -176°", "relative_energy_kcal_per_mol": 0.00}
{"conformer": "2", "shape": "C1-N2-C3-C4 179°; C5-C6-C8-O9 136°; C6-C8-O10-C11 -177°", "relative_energy_kcal_per_mol": 0.55}
{"conformer": "3", "shape": "C1-N2-C3-C4 73°; C5-C6-C8-O9 2°; C6-C8-O10-C11 -175°", "relative_energy_kcal_per_mol": 0.87}
{"conformer": "4", "shape": "C1-N2-C3-C4 79°; C5-C6-C8-O9 144°; C6-C8-O10-C11 -178°; hydrogen bond N2-H···O9 2.25 Å", "relative_energy_kcal_per_mol": 1.17}

CN[C@H]1CC[C@]1(Br)SC

{"conformer": "1", "shape": "C1-N2-C3-C4 -176°; C5-C6-S8-C9 60°", "relative_energy_kcal_per_mol": 0.00}
{"conformer": "2", "shape": "C1-N2-C3-C4 67°; C5-C6-S8-C9 -169°", "relative_energy_kcal_per_mol": 1.44}
{"conformer": "3", "shape": "C1-N2-C3-C4 69°; C5-C6-S8-C9 62°", "relative_energy_kcal_per_mol": 2.59}
{"conformer": "4", "shape": "C1-N2-C3-C4 -178°; C5-C6-S8-C9 -60°", "relative_energy_kcal_per_mol": 2.72}

CN[C@H]1CC[C@@]1(Br)SC

{"conformer": "1", "shape": "C1-N2-C3-C4 -177°; C5-C6-S8-C9 -68°", "relative_energy_kcal_per_mol": 0.00}
{"conformer": "2", "shape": "C1-N2-C3-C4 73°; C5-C6-S8-C9 178°", "relative_energy_kcal_per_mol": 1.22}
{"conformer": "3", "shape": "C1-N2-C3-C4 174°; C5-C6-S8-C9 -70°", "relative_energy_kcal_per_mol": 1.75}
{"conformer": "4", "shape": "C1-N2-C3-C4 160°; C5-C6-S8-C9 170°", "relative_energy_kcal_per_mol": 2.28}
{"conformer": "5", "shape": "C1-N2-C3-C4 78°; C5-C6-S8-C9 -65°", "relative_energy_kcal_per_mol": 2.58}

CN[C@H]1CC[C@]1(CO)C(C)=O

{"conformer": "1", "shape": "C1-N2-C3-C4 70°; C5-C6-C7-O8 51°; C6-C7-O8-H23 64°; C5-C6-C9-C10 42°; hydrogen bond O8-H···N2 2.04 Å", "relative_energy_kcal_per_mol": 0.00}
{"conformer": "2", "shape": "C1-N2-C3-C4 57°; C5-C6-C7-O8 167°; C6-C7-O8-H23 -67°; C5-C6-C9-C10 75°; hydrogen bond O8-H···N2 2.11 Å", "relative_energy_kcal_per_mol": 0.19}
{"conformer": "3", "shape": "C1-N2-C3-C4 153°; C5-C6-C7-O8 161°; C6-C7-O8-H23 -65°; C5-C6-C9-C10 -155°; hydrogen bond O8-H···N2 2.01 Å", "relative_energy_kcal_per_mol": 1.16}
{"conformer": "4", "shape": "C1-N2-C3-C4 59°; C5-C6-C7-O8 161°; C6-C7-O8-H23 -68°; C5-C6-C9-C10 -151°; hydrogen bond O8-H···N2 2.07 Å", "relative_energy_kcal_per_mol": 1.50}
{"conformer": "5", "shape": "C1-N2-C3-C4 170°; C5-C6-C7-O8 51°; C6-C7-O8-H23 63°; C5-C6-C9-C10 -158°; hydrogen bond O8-H···N2 2.02 Å", "relative_energy_kcal_per_mol": 1.94}

CN[C@H]1CC[C@@]1(CO)C(C)=O

{"conformer": "1", "shape": "C1-N2-C3-C4 73°; C5-C6-C7-O8 -159°; C6-C7-O8-H23 -62°; C5-C6-C9-C10 21°; hydrogen bond O8-H···O11 2.00 Å", "relative_energy_kcal_per_mol": 0.00}
{"conformer": "2", "shape": "C1-N2-C3-C4 174°; C5-C6-C7-O8 -160°; C6-C7-O8-H23 -61°; C5-C6-C9-C10 29°; hydrogen bond O8-H···O11 2.01 Å", "relative_energy_kcal_per_mol": 0.59}
{"conformer": "3", "shape": "C1-N2-C3-C4 -175°; C5-C6-C7-O8 65°; C6-C7-O8-H23 -62°; C5-C6-C9-C10 -139°", "relative_energy_kcal_per_mol": 1.74}
{"conformer": "4", "shape": "C1-N2-C3-C4 -177°; C5-C6-C7-O8 -174°; C6-C7-O8-H23 175°; C5-C6-C9-C10 -103°; hydrogen bond N2-H···O11 2.20 Å", "relative_energy_kcal_per_mol": 1.84}
{"conformer": "5", "shape": "C1-N2-C3-C4 74°; C5-C6-C7-O8 73°; C6-C7-O8-H23 -174°; C5-C6-C9-C10 -167°", "relative_energy_kcal_per_mol": 1.87}